Geometry (computed, gas phase, Å, at the energy minimum):

**O/N=C\c1ncns1, C3H3N3OS**

11
O/N=C\c1ncns1
O -0.123 1.157 -2.098
N -0.702 -0.105 -2.192
C -0.635 -0.725 -1.073
C -0.053 -0.243 0.170
N -0.051 -1.002 1.249
C 0.544 -0.310 2.254
N 0.993 0.907 2.033
S 0.681 1.277 0.466
H -0.239 1.516 -2.981
H -1.063 -1.716 -1.060
H 0.647 -0.756 3.231

Rotational constants (GHz): 4.303, 1.466, 1.093

**O/N=C/c1ncon1, C3H3N3O2**

11
O/N=C/c1ncon1
O 0.611 -2.805 -1.160
N 0.581 -1.727 -0.287
C -0.073 -0.760 -0.802
C -0.224 0.474 -0.049
N 0.293 0.717 1.206
C -0.113 1.922 1.415
O -0.828 2.454 0.421
N -0.898 1.470 -0.565
H 1.118 -3.458 -0.672
H -0.522 -0.823 -1.787
H 0.053 2.538 2.281

Rotational constants (GHz): 8.659, 1.148, 1.014

**O/N=C\c1ncon1, C3H3N3O2**

11
O/N=C\c1ncon1
O 2.003 -1.413 -0.263
N 0.857 -2.152 -0.207
C -0.267 -1.544 -0.072
C -0.502 -0.111 0.038
N 0.489 0.853 -0.007
C -0.193 1.941 0.132
O -1.500 1.751 0.257
N -1.708 0.371 0.194
H 1.789 -0.464 -0.195
H -1.135 -2.186 -0.033
H 0.167 2.954 0.156

Rotational constants (GHz): 6.014, 1.540, 1.226

**O/N=C\c1nnc(CCl)c2cncnc12, C8H6ClN5O**

21
O/N=C\c1nnc(CCl)c2cncnc12
O 1.443 2.178 3.304
N 1.702 2.848 2.156
C 1.333 2.322 1.034
C 0.649 1.054 0.810
N 0.338 0.304 1.850
N -0.301 -0.886 1.714
C -0.627 -1.317 0.523
C -1.323 -2.640 0.490
Cl -3.016 -2.449 -0.051
C -0.333 -0.585 -0.665
C -0.641 -0.986 -1.985
N -0.317 -0.251 -3.025
C 0.322 0.918 -2.764
N 0.660 1.400 -1.589
C 0.327 0.634 -0.526
H 0.980 1.337 3.081
H 1.571 2.910 0.162
H -0.847 -3.332 -0.200
H -1.338 -3.057 1.490
H -1.163 -1.914 -2.179
H 0.579 1.512 -3.630

Rotational constants (GHz): 0.814, 0.402, 0.281